Conformers, calculated (gas phase, atoms numbered as in the SMILES, hydrogens last, machine-learned potential, ±0.1 kcal/mol)

**CCCNC(=O)NCCN**

conformer,shape,energy above the lowest (kcal/mol)
1,C1-C2-C3-N4 -62°; C2-C3-N4-C5 108°; C3-N4-C5-O6 -4°; N4-C5-N7-C8 165°; C5-N7-C8-C9 -84°,0.00
2,C1-C2-C3-N4 -61°; C2-C3-N4-C5 94°; C3-N4-C5-O6 12°; N4-C5-N7-C8 -168°; C5-N7-C8-C9 72°,0.74
3,C1-C2-C3-N4 -179°; C2-C3-N4-C5 86°; C3-N4-C5-O6 175°; N4-C5-N7-C8 -169°; C5-N7-C8-C9 -178°,0.98
4,C1-C2-C3-N4 61°; C2-C3-N4-C5 73°; C3-N4-C5-O6 8°; N4-C5-N7-C8 -168°; C5-N7-C8-C9 87°,1.16
5,C1-C2-C3-N4 64°; C2-C3-N4-C5 84°; C3-N4-C5-O6 -9°; N4-C5-N7-C8 169°; C5-N7-C8-C9 86°,1.30

**CCCNC(=O)NCCc1ccccc1**

conformer,shape,energy above the lowest (kcal/mol)
1,C1-C2-C3-N4 -62°; C2-C3-N4-C5 -83°; C3-N4-C5-O6 2°; N4-C5-N7-C8 -165°; C5-N7-C8-C9 67°,0.00
2,C1-C2-C3-N4 -63°; C2-C3-N4-C5 96°; C3-N4-C5-O6 8°; N4-C5-N7-C8 -26°; C5-N7-C8-C9 111°,0.31
3,C1-C2-C3-N4 -179°; C2-C3-N4-C5 91°; C3-N4-C5-O6 168°; N4-C5-N7-C8 -168°; C5-N7-C8-C9 72°,0.89
4,C1-C2-C3-N4 179°; C2-C3-N4-C5 -75°; C3-N4-C5-O6 -11°; N4-C5-N7-C8 169°; C5-N7-C8-C9 173°,1.13
5,C1-C2-C3-N4 -62°; C2-C3-N4-C5 -73°; C3-N4-C5-O6 -11°; N4-C5-N7-C8 168°; C5-N7-C8-C9 173°,1.24

**CCCNC(=O)NCF**

conformer,shape,energy above the lowest (kcal/mol)
1,C1-C2-C3-N4 -179°; C2-C3-N4-C5 78°; C3-N4-C5-O6 6°; N4-C5-N7-C8 -4°; C5-N7-C8-F9 72°,0.00
2,C1-C2-C3-N4 -61°; C2-C3-N4-C5 -76°; C3-N4-C5-O6 -6°; N4-C5-N7-C8 3°; C5-N7-C8-F9 -72°,0.02
3,C1-C2-C3-N4 -180°; C2-C3-N4-C5 174°; C3-N4-C5-O6 -5°; N4-C5-N7-C8 5°; C5-N7-C8-F9 -73°,0.64
4,C1-C2-C3-N4 -65°; C2-C3-N4-C5 -172°; C3-N4-C5-O6 5°; N4-C5-N7-C8 -5°; C5-N7-C8-F9 73°,0.85
5,C1-C2-C3-N4 -61°; C2-C3-N4-C5 -72°; C3-N4-C5-O6 170°; N4-C5-N7-C8 -166°; C5-N7-C8-F9 84°,1.83

**CCCNC(=O)NCN(C)C**

conformer,shape,energy above the lowest (kcal/mol)
1,C1-C2-C3-N4 -64°; C2-C3-N4-C5 96°; C3-N4-C5-O6 8°; N4-C5-N7-C8 -27°; C5-N7-C8-N9 76°; hydrogen bond N4-H···N9 2.11 Å,0.00
2,C1-C2-C3-N4 64°; C2-C3-N4-C5 84°; C3-N4-C5-O6 -5°; N4-C5-N7-C8 26°; C5-N7-C8-N9 -75°; hydrogen bond N4-H···N9 2.12 Å,0.16
3,C1-C2-C3-N4 -179°; C2-C3-N4-C5 85°; C3-N4-C5-O6 -5°; N4-C5-N7-C8 26°; C5-N7-C8-N9 -75°; hydrogen bond N4-H···N9 2.11 Å,0.21
4,C1-C2-C3-N4 63°; C2-C3-N4-C5 168°; C3-N4-C5-O6 -9°; N4-C5-N7-C8 24°; C5-N7-C8-N9 -75°; hydrogen bond N4-H···N9 2.11 Å,0.43
5,C1-C2-C3-N4 179°; C2-C3-N4-C5 -78°; C3-N4-C5-O6 -12°; N4-C5-N7-C8 169°; C5-N7-C8-N9 162°,3.06

**CCCNC(=O)NCOC(C)=O**

conformer,shape,energy above the lowest (kcal/mol)
1,C1-C2-C3-N4 62°; C2-C3-N4-C5 74°; C3-N4-C5-O6 10°; N4-C5-N7-C8 -168°; C5-N7-C8-O9 79°,0.00
2,C1-C2-C3-N4 -63°; C2-C3-N4-C5 -84°; C3-N4-C5-O6 7°; N4-C5-N7-C8 -166°; C5-N7-C8-O9 80°,0.29
3,C1-C2-C3-N4 -64°; C2-C3-N4-C5 -85°; C3-N4-C5-O6 4°; N4-C5-N7-C8 -19°; C5-N7-C8-O9 112°; hydrogen bond N4-H···O12 1.93 Å,0.47
4,C1-C2-C3-N4 62°; C2-C3-N4-C5 79°; C3-N4-C5-O6 -178°; N4-C5-N7-C8 -169°; C5-N7-C8-O9 81°,1.08
5,C1-C2-C3-N4 65°; C2-C3-N4-C5 -179°; C3-N4-C5-O6 -168°; N4-C5-N7-C8 166°; C5-N7-C8-O9 -83°,1.62

**CCCNC(=O)NC[N+](=O)[O-]**

conformer,shape,energy above the lowest (kcal/mol)
1,C1-C2-C3-N4 -179°; C2-C3-N4-C5 78°; C3-N4-C5-O6 7°; N4-C5-N7-C8 -169°; C5-N7-C8-N9 75°,0.00
2,C1-C2-C3-N4 61°; C2-C3-N4-C5 77°; C3-N4-C5-O6 10°; N4-C5-N7-C8 165°; C5-N7-C8-N9 -74°,0.07
3,C1-C2-C3-N4 -178°; C2-C3-N4-C5 80°; C3-N4-C5-O6 9°; N4-C5-N7-C8 165°; C5-N7-C8-N9 -75°,0.10
4,C1-C2-C3-N4 -63°; C2-C3-N4-C5 98°; C3-N4-C5-O6 5°; N4-C5-N7-C8 -168°; C5-N7-C8-N9 74°,0.18